## Conformers, calculated (isolated molecules, atoms numbered as in the SMILES, hydrogens last, ±0.4 kJ/mol)

### NS(=O)(=O)Cc1[nH]nnc1Oc1ccccc1

conformer: shape | energy above the lowest (kJ/mol)
- 1: H18-N1-S2-O3 46°; N1-S2-C5-C6 61°; S2-C5-C6-N7 65°; N9-C10-O11-C12 -103°; C10-O11-C12-C13 49° | 0.00
- 2: H18-N1-S2-O3 136°; N1-S2-C5-C6 -61°; S2-C5-C6-N7 -55°; N9-C10-O11-C12 79°; C10-O11-C12-C13 -3° | 4.01
- 3: H18-N1-S2-O3 5°; N1-S2-C5-C6 -60°; S2-C5-C6-N7 -52°; N9-C10-O11-C12 73°; C10-O11-C12-C13 12° | 4.22
- 4: H18-N1-S2-O3 1°; N1-S2-C5-C6 62°; S2-C5-C6-N7 52°; N9-C10-O11-C12 73°; C10-O11-C12-C13 -1° | 4.59
- 5: H18-N1-S2-O3 -4°; N1-S2-C5-C6 178°; S2-C5-C6-N7 -49°; N9-C10-O11-C12 122°; C10-O11-C12-C13 -15° | 7.36

### NS(=O)(=O)Cc1cc(O)cc(Br)c1

- 1: H14-N1-S2-O3 -6°; N1-S2-C5-C6 -59°; S2-C5-C6-C7 -75°; C7-C8-O9-H19 1° | 0.00
- 2: H14-N1-S2-O3 -11°; N1-S2-C5-C6 -60°; S2-C5-C6-C7 -81°; C7-C8-O9-H19 -180° | 2.10
- 3: H14-N1-S2-O3 6°; N1-S2-C5-C6 59°; S2-C5-C6-C7 -99°; C7-C8-O9-H19 -1° | 3.27
- 4: H14-N1-S2-O3 -131°; N1-S2-C5-C6 -179°; S2-C5-C6-C7 -80°; C7-C8-O9-H19 3° | 4.34
- 5: H14-N1-S2-O3 -4°; N1-S2-C5-C6 -180°; S2-C5-C6-C7 -93°; C7-C8-O9-H19 179° | 5.38

### NS(=O)(=O)Cc1cn[nH]c1COc1cc[nH]n1

- 1: H18-N1-S2-O3 -23°; N1-S2-C5-C6 -66°; S2-C5-C6-C7 -95°; N9-C10-C11-O12 73°; C10-C11-O12-C13 -84°; hydrogen bond N9-H···N17 2.16 Å | 0.00
- 2: H18-N1-S2-O3 131°; N1-S2-C5-C6 -180°; S2-C5-C6-C7 -96°; N9-C10-C11-O12 -78°; C10-C11-O12-C13 81°; hydrogen bond N9-H···N17 2.19 Å | 0.26
- 3: H18-N1-S2-O3 7°; N1-S2-C5-C6 59°; S2-C5-C6-C7 81°; N9-C10-C11-O12 78°; C10-C11-O12-C13 -81°; hydrogen bond N9-H···N17 2.19 Å | 0.40
- 4: H18-N1-S2-O3 -142°; N1-S2-C5-C6 38°; S2-C5-C6-C7 65°; N9-C10-C11-O12 -82°; C10-C11-O12-C13 -84° | 1.37